Calculated conformers (gas phase, atoms numbered as in the SMILES, hydrogens last, from a machine-learned potential, ±0.1 kcal/mol)

O=C(O)[C@H]1O[C@H]1C1CCC1:

conformer	shape	ΔE (kcal/mol)
1	O1-C2-O3-H11 -178°; O1-C2-C4-O5 -179°; O5-C6-C7-C8 170°; hydrogen bond O3-H···O5 2.02 Å	0.00
2	O1-C2-O3-H11 -1°; O1-C2-C4-O5 -16°; O5-C6-C7-C8 167°	0.63
3	O1-C2-O3-H11 -178°; O1-C2-C4-O5 -179°; O5-C6-C7-C8 178°; hydrogen bond O3-H···O5 2.02 Å	0.74
4	O1-C2-O3-H11 0°; O1-C2-C4-O5 172°; O5-C6-C7-C8 164°	1.21
5	O1-C2-O3-H11 1°; O1-C2-C4-O5 -158°; O5-C6-C7-C8 -75°	2.13

O=C(O)[C@H]1O[C@H]1[C@H]1CO1:

conformer	shape	ΔE (kcal/mol)
1	O1-C2-O3-H10 170°; O1-C2-C4-O5 161°; O5-C6-C7-C8 -43°; hydrogen bond O3-H···O9 1.89 Å	0.00
2	O1-C2-O3-H10 -177°; O1-C2-C4-O5 179°; O5-C6-C7-C8 116°; hydrogen bond O3-H···O5 2.03 Å	1.26
3	O1-C2-O3-H10 5°; O1-C2-C4-O5 -155°; O5-C6-C7-C8 -23°	1.70
4	O1-C2-O3-H10 -4°; O1-C2-C4-O5 7°; O5-C6-C7-C8 15°	1.97

O=C(O)[C@H]1O[C@@H]1[C@@H]1CO1:

conformer	shape	ΔE (kcal/mol)
1	O1-C2-O3-H10 -175°; O1-C2-C4-O5 176°; O5-C6-C7-C8 25°; hydrogen bond O3-H···O5 2.02 Å	0.00
2	O1-C2-O3-H10 -1°; O1-C2-C4-O5 -28°; O5-C6-C7-C8 -92°	2.46
3	O1-C2-O3-H10 -174°; O1-C2-C4-O5 174°; O5-C6-C7-C8 -100°; hydrogen bond O3-H···O5 2.02 Å	2.57
4	O1-C2-O3-H10 0°; O1-C2-C4-O5 151°; O5-C6-C7-C8 -58°	2.76

O=C(O)[C@H]1O[C@@H]1CF:

conformer	shape	ΔE (kcal/mol)
1	O1-C2-O3-H9 -175°; O1-C2-C4-O5 175°; O5-C6-C7-F8 86°; hydrogen bond O3-H···O5 2.03 Å	0.00
2	O1-C2-O3-H9 -1°; O1-C2-C4-O5 -29°; O5-C6-C7-F8 86°	0.29
3	O1-C2-O3-H9 -1°; O1-C2-C4-O5 -30°; O5-C6-C7-F8 -161°	0.30
4	O1-C2-O3-H9 0°; O1-C2-C4-O5 153°; O5-C6-C7-F8 -163°	0.37
5	O1-C2-O3-H9 -174°; O1-C2-C4-O5 174°; O5-C6-C7-F8 -164°; hydrogen bond O3-H···O5 2.03 Å	0.84